Reaction enthalpies from bond strengths, calculated (isolated molecules, 298.15 K, bond dissociation enthalpies in kJ/mol, ±2 kJ/mol):

CS(=O)(=O)C1CCCS1 + OO -> OC1CCCS1 + CS(=O)(=O)O
Broken: C-S in CS(=O)(=O)C1CCCS1 269, O-O in OO 210
Formed: C-O in OC1CCCS1 374, S-O in CS(=O)(=O)O 378
ΔH = 479 - 752 = -273 kJ/mol